**Calculated reaction enthalpies from bond strengths (gas phase, 298.15 K, bond dissociation enthalpies in kcal/mol, machine-learned potential, ±0.5 kcal/mol)**

Fc1cccc(Br)c1 + hydrogen fluoride, F → Fc1cccc(F)c1 + hydrogen bromide, Br
Broken: C-Br in Fc1cccc(Br)c1 81.6, F-H in hydrogen fluoride, F 136.3
Formed: C-F in Fc1cccc(F)c1 126.2, Br-H in hydrogen bromide, Br 87.2
ΔH = 217.9 - 213.4 = 4.5 kcal/mol